Geometry (computed, gas phase, Å, at the energy minimum)

26
C12H12O2
C 0.3840 0.2888 -1.0500
H 3.5720 -0.8787 -1.0443
O 0.1161 1.9859 1.3692
H 1.4787 1.2412 -4.1192
C 2.6553 0.1705 -2.6796
C -2.2621 -0.6985 1.4905
C -0.4056 -0.3135 3.1871
H -0.5214 1.3476 -2.6777
H -1.6088 0.9313 -0.6709
H 3.5332 0.1246 -3.3079
C -1.4146 0.3150 2.2462
C 1.5490 -0.3355 -0.6004
C 1.5022 0.7967 -3.1343
C -0.8326 0.3384 -0.1731
H -1.9660 1.0626 2.8187
H 0.2428 0.4067 3.7119
C 0.3744 0.8557 -2.3211
C -0.6012 1.0416 1.1656
O -0.2822 -1.5022 3.3447
H -3.2156 -0.2484 1.2136
H -2.0252 -1.4558 -0.5622
H -2.4562 -1.5869 2.0864
H 1.5786 -0.7755 0.3892
C 2.6765 -0.3948 -1.4077
C -1.4363 -1.0107 0.2363
H -0.6351 -1.7063 0.4891

Structure: O=C[C@@H]1CC[C@H](c2ccccc2)C1=O